## Isomers (computed, isolated molecules, 298.15 K)

### C3H9NO4S2 (±1.9 kJ/mol)

isomer: relative enthalpy (kJ/mol)
CS(=O)(=O)CNS(C)(=O)=O: 0.0
CNS(=O)(=O)CS(C)(=O)=O: 10.7

### C9H10O3 (±0.9 kJ/mol)

C#CCOC(=O)/C=C/CC(C)=O: 1.7
C#CCOC(=O)/C=C\CC(C)=O: 0.0

### C12H17F3N4O2 (±4 kJ/mol)

Cc1nnc(CO[C@]23COCC[C@H]2CCN3)n1C(F)(F)F: 164.5
CCO[C@H]1CC[C@@H]1Nc1nc(O)c(C(F)(F)F)cc1NN: 207.0
CC(=O)N[C@H]1CCCO[C@@H]1CCc1nc(C(F)(F)F)n[nH]1: 0.0